**Enthalpies of isomers of C7H13NO3 (computed, gas phase, 298.15 K, from a machine-learned potential, ±0.9 kJ/mol)**

isomer,enthalpy above the lowest of these (kJ/mol)
COC[C@@H]1C(=O)N[C@@H]1CCO,12.0
COC[C@@H]1C(=O)N[C@H]1CCO,0.0